Conformers, calculated (isolated molecules, atoms numbered as in the SMILES, hydrogens last, ±0.1 kcal/mol):

C#CCC/C(CC=C)=N\C

conformer	shape	relative energy (kcal/mol)
1	C2-C3-C4-C5 -179°; C3-C4-C5-C6 88°; C4-C5-C6-C7 75°; C5-C6-C7-C8 -114°	0.00
2	C2-C3-C4-C5 -179°; C3-C4-C5-C6 88°; C4-C5-C6-C7 78°; C5-C6-C7-C8 -113°	0.05
3	C2-C3-C4-C5 61°; C3-C4-C5-C6 72°; C4-C5-C6-C7 72°; C5-C6-C7-C8 -116°	0.24
4	C2-C3-C4-C5 -60°; C3-C4-C5-C6 -74°; C4-C5-C6-C7 -78°; C5-C6-C7-C8 117°	0.26
5	C2-C3-C4-C5 -67°; C3-C4-C5-C6 95°; C4-C5-C6-C7 72°; C5-C6-C7-C8 -114°	0.42

C#CCOc1cccc(C(=O)O)c1

conformer	shape	relative energy (kcal/mol)
1	C2-C3-O4-C5 73°; C3-O4-C5-C6 178°; C8-C9-C10-O11 180°; C9-C10-O12-H20 -180°	0.00
2	C2-C3-O4-C5 180°; C3-O4-C5-C6 180°; C8-C9-C10-O11 180°; C9-C10-O12-H20 -180°	0.51
3	C2-C3-O4-C5 73°; C3-O4-C5-C6 -3°; C8-C9-C10-O11 -1°; C9-C10-O12-H20 180°	0.52
4	C2-C3-O4-C5 73°; C3-O4-C5-C6 -4°; C8-C9-C10-O11 -180°; C9-C10-O12-H20 180°	0.60
5	C2-C3-O4-C5 -180°; C3-O4-C5-C6 180°; C8-C9-C10-O11 0°; C9-C10-O12-H20 -180°	0.89

COC(=O)C=C=Cc1ccc([N+](=O)[O-])cc1

conformer	shape	relative energy (kcal/mol)
1	C1-O2-C3-O4 0°; O2-C3-C5-C6 1°; C6-C7-C8-C9 -179°; C10-C11-N12-O13 -179°	0.00
2	C1-O2-C3-O4 0°; O2-C3-C5-C6 4°; C6-C7-C8-C9 -175°; C10-C11-N12-O13 2°	0.01
3	C1-O2-C3-O4 0°; O2-C3-C5-C6 180°; C6-C7-C8-C9 -3°; C10-C11-N12-O13 1°	0.26

CO/C=C(\C)SC

conformer	shape	relative energy (kcal/mol)
1	C1-O2-C3-C4 -177°; C3-C4-S6-C7 -116°	0.00
2	C1-O2-C3-C4 -15°; C3-C4-S6-C7 111°	4.35

CC(C)(C[Si](C)(C)C)[C@@]12CCC[C@@H]1CC[C@@](O)(/C=N\O)CC2

conformer	shape	relative energy (kcal/mol)
1	C1-C2-C4-Si5 -42°; C2-C4-Si5-C6 -47°; C1-C2-C9-C10 -169°; C15-C16-O17-H51 170°; C15-C16-C18-N19 -164°; hydrogen bond O17-H···O20 2.00 Å	0.00
2	C1-C2-C4-Si5 -40°; C2-C4-Si5-C6 -50°; C1-C2-C9-C10 -61°; C15-C16-O17-H51 170°; C15-C16-C18-N19 -164°; hydrogen bond O17-H···O20 1.99 Å	1.47
3	C1-C2-C4-Si5 -79°; C2-C4-Si5-C6 52°; C1-C2-C9-C10 175°; C15-C16-O17-H51 170°; C15-C16-C18-N19 -164°; hydrogen bond O17-H···O20 1.98 Å	1.69
4	C1-C2-C4-Si5 -43°; C2-C4-Si5-C6 77°; C1-C2-C9-C10 -61°; C15-C16-O17-H51 167°; C15-C16-C18-N19 -162°; hydrogen bond O17-H···O20 1.94 Å	3.27
5	C1-C2-C4-Si5 37°; C2-C4-Si5-C6 169°; C1-C2-C9-C10 -61°; C15-C16-O17-H51 166°; C15-C16-C18-N19 -162°; hydrogen bond O17-H···O20 1.94 Å	3.35

CS(=O)(=O)C1=CCC[C@@H]1c1ccccc1

conformer	shape	relative energy (kcal/mol)
1	C1-S2-C5-C6 107°; C8-C9-C10-C11 127°	0.00
2	C1-S2-C5-C6 -132°; C8-C9-C10-C11 108°	2.23
3	C1-S2-C5-C6 -112°; C8-C9-C10-C11 -79°	2.34
4	C1-S2-C5-C6 -113°; C8-C9-C10-C11 -86°	2.34